Tautomeric equilibria (calculated, gas phase, 298.15 K, from a machine-learned potential, ±2 kJ/mol):

tautomer A	tautomer B	ΔH (A to B) (kJ/mol)	ΔG (A to B) (kJ/mol)
COCOC(O)=C(O)N(C)C	COCOC(=O)C(O)N(C)C	-104	-104
COCOC(O)C(=O)N(C)C	COCOC(=O)C(O)N(C)C	15	14